Effects of one substituent, computed (isolated molecules, 298.15 K, machine-learned potential, ±2 kJ/mol)

Bond dissociation enthalpy

substituent     molecule                      product                             bond dissociation enthalpy (kJ/mol)
propynyl        CC#CC(N)(O)CS(C)(=O)=O        CC#C[C](N)CS(C)(=O)=O + [OH]        331.1
methylsulfonyl  CS(=O)(=O)CC(N)(O)S(C)(=O)=O  CS(=O)(=O)C[C](N)S(C)(=O)=O + [OH]  359.8
H               CS(=O)(=O)CC(N)O              CS(=O)(=O)C[CH]N + [OH]             381.3
isopropyl       CC(C)C(N)(O)CS(C)(=O)=O       CC(C)[C](N)CS(C)(=O)=O + [OH]       391.3
propargyl       C#CCC(N)(O)CS(C)(=O)=O        C#CC[C](N)CS(C)(=O)=O + [OH]        401.6
acetoxy         CC(=O)OC(N)(O)CS(C)(=O)=O     CC(=O)O[C](N)CS(C)(=O)=O + [OH]     415.6

substituent     molecule                     product                               bond dissociation enthalpy (kJ/mol)
vinyl           C=CN1CCC(c2ccccc2)C1         C=CN1[CH]C(c2ccccc2)CC1 + [H]         372.2
H               c1ccc(C2CCNC2)cc1            [CH]1NCCC1c1ccccc1 + [H]              377.3
dimethylamino   CN(C)N1CCC(c2ccccc2)C1       CN(C)N1[CH]C(c2ccccc2)CC1 + [H]       377.8
acetyl          CC(=O)N1CCC(c2ccccc2)C1      CC(=O)N1[CH]C(c2ccccc2)CC1 + [H]      378.1
methyl          CN1CCC(c2ccccc2)C1           CN1[CH]C(c2ccccc2)CC1 + [H]           379.0
ethyl           CCN1CCC(c2ccccc2)C1          CCN1[CH]C(c2ccccc2)CC1 + [H]          379.1
aminomethyl     NCN1CCC(c2ccccc2)C1          NCN1[CH]C(c2ccccc2)CC1 + [H]          379.2
carbamoyl       NC(=O)N1CCC(c2ccccc2)C1      NC(=O)N1[CH]C(c2ccccc2)CC1 + [H]      379.2
isopropyl       CC(C)N1CCC(c2ccccc2)C1       CC(C)N1[CH]C(c2ccccc2)CC1 + [H]       379.6
methylthio      CSN1CCC(c2ccccc2)C1          CSN1[CH]C(c2ccccc2)CC1 + [H]          380.1
cyclopropyl     c1ccc(C2CCN(C3CC3)C2)cc1     [CH]1C(c2ccccc2)CCN1C1CC1 + [H]       380.4
formyl          O=CN1CCC(c2ccccc2)C1         O=CN1[CH]C(c2ccccc2)CC1 + [H]         380.8
amino           NN1CCC(c2ccccc2)C1           NN1[CH]C(c2ccccc2)CC1 + [H]           381.2
ethynyl         C#CN1CCC(c2ccccc2)C1         C#CN1[CH]C(c2ccccc2)CC1 + [H]         381.6
acetamido       CC(=O)NN1CCC(c2ccccc2)C1     CC(=O)NN1[CH]C(c2ccccc2)CC1 + [H]     386.5
cyano           N#CN1CCC(c2ccccc2)C1         N#CN1[CH]C(c2ccccc2)CC1 + [H]         387.7
methylsulfonyl  CS(=O)(=O)N1CCC(c2ccccc2)C1  CS(=O)(=O)N1[CH]C(c2ccccc2)CC1 + [H]  387.9
acetoxy         CC(=O)ON1CCC(c2ccccc2)C1     CC(=O)ON1[CH]C(c2ccccc2)CC1 + [H]     388.0
hydroxy         ON1CCC(c2ccccc2)C1           ON1[CH]C(c2ccccc2)CC1 + [H]           388.2
methoxy         CON1CCC(c2ccccc2)C1          CON1[CH]C(c2ccccc2)CC1 + [H]          388.8

Deprotonation enthalpy

substituent      molecule                product                    deprotonation enthalpy (kJ/mol)
nitro            C=CSC(C=C)[N+](=O)[O-]  C=CS[C-](C=C)[N+](=O)[O-]  1396.6
formyl           C=CSC(C=C)C=O           C=CS[C-](C=C)C=O           1404.8
carboxy          C=CSC(C=C)C(=O)O        C=CS[C-](C=C)C(=O)O        1424.7
acetyl           C=CSC(C=C)C(C)=O        C=CS[C-](C=C)C(C)=O        1425.2
methylsulfonyl   C=CSC(C=C)S(C)(=O)=O    C=CS[C-](C=C)S(C)(=O)=O    1426.5
cyano            C=CSC(C#N)C=C           C=CS[C-](C#N)C=C           1427.7
carbamoyl        C=CSC(C=C)C(N)=O        C=CS[C-](C=C)C(N)=O        1438.6
methoxycarbonyl  C=CSC(C=C)C(=O)OC       C=CS[C-](C=C)C(=O)OC       1439.3